Calculated binding of pairs of molecules (gas phase, best geometry found, against the relaxed molecules far apart, ±0.004 eV)

pair	interaction energy (eV)	closest contact
C=C[C@@H](C)Br with S (hydrogen sulfide)	-0.128	H···H 2.78 Å
c1ccc2ccccc2c1 (naphthalene) with CC(C)(C)C (neopentane)	-0.181	H···H 2.82 Å
CNC (dimethylamine) with FC(F)F (fluoroform)	-0.221	N···H 2.28 Å
C=CCN=C=N with c1ccsc1 (thiophene)	-0.239	H···C 2.62 Å
O=C=NCS with COC (dimethyl ether)	-0.272	H···O 2.46 Å
O=C=NCC=O with Nc1ccccc1 (aniline)	-0.279	H···C 2.64 Å
NC(=O)C[SiH2]Br with CCO (ethanol)	-0.447	O···H 1.90 Å
NC=O (formamide) with CNC(C)=O (N-methylacetamide)	-0.449	H···O 1.89 Å